Calculated positions (Å), relaxed positions (Å), forces (kJ/mol/Å, ±0.9) and work on the way back, half of force times distance (kJ/mol), distorted molecules. Atoms in the order of the SMILES, hydrogens last

C[S@](=O)c1cccc(S)c1

atom x y z x0 y0 z0 Fx Fy Fz work
C1 -2.338 -1.418 -0.289 -2.402 -1.444 -0.330 -352.8 -175.0 -428.6 22.4
S2 -1.009 -1.421 -1.481 -1.018 -1.388 -1.480 -131.0 320.9 -34.4 5.9
O3 -0.308 -2.643 -1.283 -0.267 -2.650 -1.284 171.0 -274.9 41.9 4.4
C4 -0.066 -0.110 -0.644 -0.118 -0.101 -0.618 71.0 18.6 153.8 0.2
C5 -0.437 1.227 -0.649 -0.488 1.231 -0.753 -315.5 31.4 -328.7 25.2
C6 0.277 2.246 -0.033 0.248 2.198 -0.079 -76.9 -226.4 -122.2 9.4
C7 1.377 1.809 0.629 1.340 1.833 0.702 26.9 181.9 131.7 6.5
C8 1.710 0.502 0.835 1.711 0.493 0.812 85.7 -110.2 -10.6 0.7
S9 3.128 0.107 1.783 3.114 0.107 1.803 24.5 -34.4 25.2 0.1
C10 1.020 -0.484 0.182 0.976 -0.485 0.141 -138.0 -217.1 -166.0 6.5
H11 -2.014 -1.775 0.596 -2.013 -1.690 0.655 109.0 -56.1 304.4 6.7
H12 -3.127 -2.272 -0.704 -3.073 -2.224 -0.685 197.9 187.8 83.3 10.6
H13 -2.930 -0.517 -0.352 -2.907 -0.480 -0.326 24.3 41.3 46.3 1.6
H14 -1.345 1.476 -1.386 -1.327 1.511 -1.377 183.5 -28.1 174.1 1.9
H15 0.015 3.248 -0.213 -0.020 3.241 -0.165 -10.8 100.0 18.5 0.3
H16 1.886 2.592 1.121 1.913 2.593 1.216 110.8 44.2 57.3 4.2
H17 3.062 -1.221 1.538 3.094 -1.210 1.583 8.0 39.5 11.8 0.6
H18 1.225 -1.604 0.157 1.235 -1.535 0.185 12.8 156.5 42.2 6.1

Sum of the work: 113.3 kJ/mol. Energy above the relaxed shape: 119.5 kJ/mol

CC/C=C/c1cccc(N)c1

atom x y z x0 y0 z0 Fx Fy Fz work
C1 0.873 3.857 1.064 0.969 3.785 1.114 154.4 -123.8 22.7 12.4
C2 0.740 3.034 -0.427 0.953 3.089 -0.245 1559.2 -501.5 901.1 234.3
C3 0.759 1.442 -0.110 0.744 1.614 -0.115 -88.7 788.3 -203.5 69.0
C4 -0.276 1.066 -0.732 -0.303 0.955 -0.624 -600.8 -648.5 -124.0 37.4
C5 -0.781 -0.496 -0.499 -0.579 -0.483 -0.515 1207.0 569.5 654.5 120.4
C6 -1.672 -0.938 -1.167 -1.647 -1.015 -1.242 -375.3 -1217.1 -176.2 48.8
C7 -1.778 -2.422 -1.191 -1.935 -2.373 -1.170 -646.7 241.7 -242.5 54.1
C8 -1.153 -3.137 -0.270 -1.171 -3.216 -0.376 -863.7 -826.6 -630.6 73.8
C9 -0.188 -2.646 0.277 -0.100 -2.699 0.359 1116.4 -198.6 927.5 92.4
N10 0.647 -3.735 1.205 0.631 -3.530 1.213 -936.6 632.6 211.1 73.2
C11 0.127 -1.399 0.265 0.184 -1.338 0.284 -84.8 622.8 -86.1 15.8
H12 1.692 3.309 1.744 1.740 3.361 1.757 -143.8 120.5 -158.1 -1.3
H13 -0.061 3.593 1.585 0.011 3.666 1.618 14.4 76.9 -7.2 3.2
H14 1.152 5.014 1.064 1.171 4.851 1.009 -87.5 -249.5 -31.2 20.4
H15 2.020 3.201 -0.807 1.902 3.277 -0.754 -391.3 7.2 20.9 23.9
H16 0.099 3.508 -0.819 0.168 3.512 -0.872 -853.4 518.4 -623.1 -11.9
H17 1.585 1.113 0.365 1.499 1.075 0.451 181.9 -144.4 160.4 1.8
H18 -1.029 1.603 -1.459 -1.034 1.522 -1.192 177.1 -57.0 177.6 25.6
H19 -2.105 -0.323 -1.686 -2.246 -0.363 -1.862 -529.1 532.9 -584.7 78.1
H20 -2.768 -2.882 -1.710 -2.761 -2.779 -1.735 260.3 100.2 89.7 5.0
H21 -1.367 -4.263 -0.295 -1.405 -4.271 -0.315 32.2 170.0 44.0 -1.7
H22 1.448 -3.371 1.289 1.563 -3.200 1.407 755.9 341.1 115.9 79.5
H23 0.724 -4.445 0.692 0.642 -4.496 0.932 51.3 -711.3 -503.6 -44.4
H24 0.828 -0.844 0.837 1.005 -0.945 0.870 91.6 -43.7 45.5 11.1

Sum of the work: 1020.6 kJ/mol. Energy above the relaxed shape: 1023.2 kJ/mol

C=C(/C=C/C(C)=O)C(F)(F)F

atom x y z x0 y0 z0 Fx Fy Fz work
C1 -2.721 0.871 -0.321 -2.847 0.802 -0.395 -1219.1 388.7 -238.5 72.2
C2 -1.724 0.230 -0.147 -1.744 0.068 -0.206 464.8 -1179.0 40.5 89.7
C3 -0.456 0.622 -0.070 -0.431 0.685 -0.084 222.6 700.2 48.7 24.5
C4 0.685 0.097 0.205 0.742 0.063 0.095 463.5 -394.5 -29.2 21.5
C5 2.070 0.839 0.165 1.996 0.860 0.194 -172.9 209.3 40.6 9.2
C6 3.317 0.124 0.401 3.268 0.074 0.359 -60.1 -379.9 -129.3 13.7
O7 2.163 2.053 0.007 1.989 2.074 0.139 -99.5 -74.5 -17.3 6.7
C8 -1.756 -1.497 -0.110 -1.855 -1.430 -0.117 -481.9 640.5 -112.3 45.7
F9 -1.160 -2.068 -1.044 -1.126 -2.034 -1.066 340.9 -173.6 -254.3 5.6
F10 -1.425 -1.808 1.046 -1.411 -1.884 1.064 195.6 -199.6 384.2 12.4
F11 -3.022 -1.873 -0.288 -3.110 -1.857 -0.255 -160.1 -26.1 28.8 7.3
H12 -3.856 0.388 -0.545 -3.822 0.350 -0.486 330.6 113.8 83.4 5.9
H13 -2.722 1.930 -0.395 -2.773 1.878 -0.457 9.4 79.9 6.3 -2.5
H14 -0.452 1.769 -0.120 -0.411 1.767 -0.148 59.1 -121.6 -9.8 1.5
H15 0.797 -1.069 0.223 0.821 -1.013 0.169 -13.4 215.1 27.0 5.1
H16 3.367 -0.648 -0.486 3.387 -0.613 -0.480 18.7 109.8 154.7 2.6
H17 4.150 0.786 0.312 4.117 0.746 0.412 43.2 23.3 42.3 0.9
H18 3.203 -0.513 1.318 3.212 -0.532 1.263 58.7 68.2 -65.7 1.4

Sum of the work: 323.5 kJ/mol. Energy above the relaxed shape: 327.5 kJ/mol